**Tautomers, computed (gas phase, 298.15 K, ±0.02 eV)**

tautomer A: tautomer B, ΔH (A to B) (eV), ΔG (A to B) (eV), B at equilibrium (%)
- CS(=O)(=O)C1=C(O)OCC1CF: CS(=O)(=O)C1C(=O)OCC1CF, -0.573, -0.585, >99
- CS(=O)(=O)C1COC(O)=C1c1ccccc1: CS(=O)(=O)C1COC(=O)C1c1ccccc1, -0.755, -0.765, >99
- CS(=O)C1=C(O)OCC1Br: CS(=O)C1C(=O)OCC1Br, -0.506, -0.518, >99
- CS(=O)C1C=C(O)OC1: CS(=O)C1COC(=O)C1, -0.901, -0.878, >99
- CS(=O)C1COC(O)=C1C(C)(C)C: CS(=O)C1COC(=O)C1C(C)(C)C, -0.924, -0.910, >99
- CS(=O)C1COC(O)=C1C(F)F: CS(=O)C1COC(=O)C1C(F)F, -0.820, -0.809, >99